## Computed reaction enthalpies from bond strengths (gas phase, 298.15 K, bond dissociation enthalpies in kcal/mol, ±0.5 kcal/mol)

COc1ccncc1C + ClCl (chlorine) -> Cl (hydrogen chloride) + COc1cc(Cl)ncc1C: ΔH -31.2 kcal/mol
  broken: H-C in COc1ccncc1C 107.1, Cl-Cl in ClCl (chlorine) 57.8
  formed: H-Cl in Cl (hydrogen chloride) 103.0, C-Cl in COc1cc(Cl)ncc1C 93.1

COc1ccncc1N + Cl (hydrogen chloride) -> NCl + COc1ccncc1: ΔH 32.6 kcal/mol
  broken: N-C in COc1ccncc1N 104.1, Cl-H in Cl (hydrogen chloride) 103.0
  formed: N-Cl in NCl 61.3, C-H in COc1ccncc1 113.2